Computed enthalpies of isomers (isolated molecules, 298.15 K)

C6H12O5S (±0.2 kcal/mol)

isomer: ΔH relative to the lowest isomer listed (kcal/mol)
- C[S@](=O)C[C@H](O)[C@@H](O)CC(=O)O: 1.0
- C[S@](=O)C[C@@H](O)[C@H](O)CC(=O)O: 2.8
- C[S@](=O)C[C@H](O)[C@H](O)CC(=O)O: 0.0
- C[S@](=O)C[C@@H](O)[C@@H](O)CC(=O)O: 3.0

C12H11BN2O4S (±0.9 kcal/mol)

- NS(=O)(=O)c1ccc2ccc3[nH]cc(B(O)O)c3c2c1: 0.0
- CC(=O)c1c(C(=O)C2CC2)c(B(O)O)cc2snnc12: 51.5

C12H23N3O3 (±0.8 kcal/mol)

- CN[C@@H]1CC[C@H](N(C(=O)O)[C@H](C)NC(C)=O)CC1: 0.0
- CO[C@H]1CC[C@@H](NC(C)=O)[C@H]2C[C@H](O)N(CN)[C@@H]21: 30.1
- COC(=O)CO[C@H]1C[C@H]2CNCC[C@@H]2[C@@H](NN)C1: 58.9

C9H15NO2S (±0.2 kcal/mol)

- O=[N+]([O-])[C@H]1C[C@@H]2CCSCCC[C@@H]21: 0.5
- O=[N+]([O-])[C@H]1C[C@H]2CCSCCC[C@H]21: 1.1
- O=[N+]([O-])[C@H]1C[C@@H]2CCSCCC[C@H]21: 1.2
- O=[N+]([O-])[C@H]1C[C@H]2CCSCCC[C@@H]21: 0.0

C4H8F2S (±0.3 kcal/mol)

- FCCSCCF: 13.0
- CCSCC(F)F: 2.1
- FC(F)CCCS: 0.0

C10H10O (±0.2 kcal/mol)

- CC#CC/C=C/c1ccco1: 0.0
- CC#CC/C=C\c1ccco1: 2.4

C12H25OPSi (±0.2 kcal/mol)

- CP(C)[C@H]1CCC[C@H]1C(=O)C[Si](C)(C)C: 2.7
- CP(C)[C@H]1CCC[C@@H]1C(=O)C[Si](C)(C)C: 0.0

C7H6FN (±0.4 kcal/mol)

- C=Cc1ccncc1F: 9.2
- C=Cc1cncc(F)c1: 9.0
- C=Cc1cnccc1F: 7.9
- C=Cc1ccc(F)nc1: 2.5
- C=Cc1ccc(F)cn1: 7.4
- C=Cc1cccc(F)n1: 0.0